**Calculated bonds broken and formed (gas phase, 298.15 K, bond dissociation enthalpies in kJ/mol, ±1.9 kJ/mol)**

CC(=O)OCC(=O)F + hydrogen, [H][H] → O=COCC(=O)F + methane, C; broken C-C in CC(=O)OCC(=O)F 406.3, H-H in hydrogen, [H][H] 435.4; formed C-H in O=COCC(=O)F 422.6, C-H in methane, C 438.0; ΔH 841.7 - 860.6 = -18.9 kJ/mol